## Calculated enthalpies of homolysis (gas phase, 298.15 K, ±2 kJ/mol)

### COCC(=O)NCc1ccccc1

bond  radicals formed               enthalpy of homolysis (kJ/mol)
C-O   [CH3] + [O]CC(=O)NCc1ccccc1   350
C-O   C[O] + [CH2]C(=O)NCc1ccccc1   347
C-C   [CH2]OC + O=[C]NCc1ccccc1     358
C-N   COC[C]=O + [NH]Cc1ccccc1      417
C-N   COCC([NH])=O + [CH2]c1ccccc1  365
C-C   [CH2]NC(=O)COC + [c]1ccccc1   401
C-H   [CH2]OCC(=O)NCc1ccccc1 + [H]  406
C-H   CO[CH]C(=O)NCc1ccccc1 + [H]   374
N-H   COCC(=O)[N]Cc1ccccc1 + [H]    463
C-H   COCC(=O)N[CH]c1ccccc1 + [H]   343
C-H   COCC(=O)NCc1[c]cccc1 + [H]    470
C-H   COCC(=O)NCc1c[c]ccc1 + [H]    471
C-H   COCC(=O)NCc1cc[c]cc1 + [H]    472

### COCC(C)CC(=O)O

bond  radicals formed           enthalpy of homolysis (kJ/mol)
C-O   [CH3] + CC(C[O])CC(=O)O   348
C-O   C[O] + [CH2]C(C)CC(=O)O   363
C-C   [CH2]OC + C[CH]CC(=O)O    360
C-C   COC[CH]CC(=O)O + [CH3]    377
C-C   C[CH]COC + [CH2]C(=O)O    361
C-C   [CH2]C(C)COC + O=[C]O     392
C-O   COCC(C)C[C]=O + [OH]      457
C-H   [CH2]OCC(C)CC(=O)O + [H]  403
C-H   CO[CH]C(C)CC(=O)O + [H]   401
C-H   COC[C](C)CC(=O)O + [H]    409
C-H   [CH2]C(COC)CC(=O)O + [H]  428
C-H   COCC(C)[CH]C(=O)O + [H]   396
O-H   COCC(C)CC([O])=O + [H]    457

### C=CC(=C)C#N

bond  radicals formed       enthalpy of homolysis (kJ/mol)
C-C   [CH]=C + C=[C]C#N     465
C-C   C=[C]C=C + [C]#N      511
C-H   [CH]=CC(=C)C#N + [H]  472
C-H   C=[C]C(=C)C#N + [H]   438
C-H   [CH]=C(C#N)C=C + [H]  477